Isomers, computed (isolated molecules, 298.15 K, ±0.03 eV):

**C12H12ClNS**

isomer: enthalpy above the lowest of these (eV)
CN(C)c1ccc(-c2ccc(Cl)cc2)s1: 0.770
N[C@@H](Cc1cccs1)c1ccc(Cl)cc1: 0.354
Clc1cc2c(c3ccsc13)NCCCC2: 0.000

**C11H9F3O2S**

O=C(S)/C=C/[C@@H](O)c1ccc(C(F)(F)F)cc1: 0.203
O=C(CS)C(=O)Cc1ccc(C(F)(F)F)cc1: 0.000